**Deprotonation enthalpies, calculated (isolated molecules, 298.15 K, ±2 kJ/mol)**

CC(C)(C)CSCCO:

ion formed        atom  deprotonation enthalpy (kJ/mol)
CC(C)(C)CSCC[O-]  O     1538.4

CC(C)(C)CSCS:

ion formed       atom  deprotonation enthalpy (kJ/mol)
CC(C)(C)CSC[S-]  S     1438.3

CC(C)(C)CSCS(C)(=O)=O:

ion formed                  atom  deprotonation enthalpy (kJ/mol)
CC(C)(C)CS[CH-]S(C)(=O)=O   C     1482.1
[CH2-]S(=O)(=O)CSCC(C)(C)C  C     1515.7

CC(C)(C)CSC[N+](=O)[O-]:

ion formed                   atom  deprotonation enthalpy (kJ/mol)
CC(C)(C)CS[CH-][N+](=O)[O-]  C     1444.9

CC(C)CSCC(=O)O:

ion formed          atom  deprotonation enthalpy (kJ/mol)
CC(C)CSCC(=O)[O-]   O     1416.7
CC(C)CS[CH-]C(=O)O  C     1480.9

CC(C)CSCCO:

ion formed     atom  deprotonation enthalpy (kJ/mol)
CC(C)CSCC[O-]  O     1555.0